Calculated geometry (isolated molecules, Å, at the energy minimum)

28
C11H13BrO2S
C 0.848 -0.877 -1.132
H -1.742 1.769 0.940
H 1.101 -1.503 -1.986
C -0.669 -0.933 -0.972
C 2.672 1.757 0.542
H 1.287 -1.363 -0.259
C -1.290 -0.189 0.225
H -0.018 2.835 2.514
C 0.358 1.705 0.668
S 2.353 2.640 1.974
H 3.687 1.608 0.209
C -1.028 1.325 0.245
H 0.224 -0.748 1.691
Br -1.490 -0.260 -2.645
H 2.486 0.369 -1.690
H -1.341 -0.335 2.372
C 0.666 2.423 1.789
C -0.851 -0.837 1.538
C 1.472 0.507 -1.316
H -1.122 -1.892 1.579
H 0.925 1.051 -2.090
H -1.248 1.741 -0.740
C -1.097 -2.399 -0.952
C 1.526 1.317 -0.058
O -0.351 -3.328 -1.110
H -2.367 -0.321 0.126
O -2.412 -2.556 -0.716
H -2.577 -3.506 -0.748
SMILES: C[C@H]1Cc2cscc2CC[C@@]1(Br)C(=O)O

25
C9H13N3
H -0.239 0.526 -3.666
H -1.886 -2.365 2.042
H 0.174 -2.508 0.677
C 0.994 -0.104 -1.248
H 2.570 0.802 -2.474
H -0.938 1.411 2.847
C 0.294 -1.499 0.315
H 1.157 -0.434 -4.156
H -2.460 0.639 2.402
C 1.483 0.765 -2.393
C -1.503 0.488 2.912
H 0.076 2.490 -2.048
N -0.738 -0.600 2.330
C 0.848 0.529 -3.749
H 1.644 2.714 -1.233
C -1.130 -1.940 2.712
C 0.906 1.982 -1.558
N -0.105 0.876 0.651
H 1.137 1.307 -4.456
N 0.899 -1.372 -0.873
C -0.184 -0.401 1.088
H -1.541 -1.904 3.717
H -0.270 -2.606 2.729
H -1.690 0.253 3.956
C 0.501 0.955 -0.521
SMILES: C[C@H]1Cc2nc(N(C)C)cnc21

42
C13H21N5O2S
C -0.588 2.458 -0.881
H -2.162 4.099 -3.744
H 1.715 -1.681 -1.504
H 3.038 0.116 0.444
H 2.219 -3.571 0.039
C -1.902 3.042 -3.669
H -2.366 2.521 -4.507
H -3.458 2.537 -2.271
C 0.700 -0.362 3.830
H -0.273 -1.780 -0.698
C 1.363 0.684 -0.474
C -0.618 1.179 -1.420
H 0.133 -0.455 1.257
N 0.327 0.271 -1.234
N 1.484 1.886 0.109
C 2.035 -2.575 0.442
H 2.705 -2.442 1.294
H 0.512 0.639 3.429
H 1.438 -0.305 4.627
H 3.391 -1.818 -1.021
C -1.905 1.003 -2.170
C 0.251 -1.370 1.842
H -1.270 -0.283 4.746
N 2.386 -0.186 -0.258
H 0.447 -3.452 1.566
C 0.504 2.772 -0.092
C -2.375 2.461 -2.346
H -2.602 0.430 -1.555
H 0.616 3.733 0.394
O 1.241 -1.191 2.817
O -0.181 -3.713 -0.926
H -1.778 0.485 -3.118
H -0.996 -4.212 -0.845
H -0.820 2.944 -3.761
N -1.765 3.164 -1.189
S -1.342 -1.630 2.741
C 2.390 -1.577 -0.658
C 0.592 -2.558 0.957
H -1.630 4.151 -1.356
C -0.604 -1.005 4.279
N -0.434 -2.576 -0.081
H -0.419 -1.830 4.963
SMILES: C[C@H]1Cc2nc(NCC[C@H](NO)[C@@H]3OCCS3)ncc2N1

28
C10H15N3
H 2.299 1.560 -0.795
H -0.050 0.646 -1.875
H 1.564 2.328 1.857
H 3.967 0.656 0.981
N -2.416 -0.508 -1.250
H 3.027 2.978 1.100
H 2.132 -0.085 2.940
H -1.889 0.762 -2.834
C 0.907 -0.460 1.183
H -1.571 -0.952 -3.152
H -2.083 -1.662 1.159
C -2.258 -0.248 -2.666
C 2.636 2.174 1.724
C 2.231 -0.323 1.883
H -3.230 -0.324 -3.144
C -3.434 -1.482 -0.913
C -1.224 -1.127 0.786
C -0.099 0.164 -0.911
H -3.067 -2.514 -0.964
H 2.802 -1.249 1.793
H -3.817 -1.303 0.089
C -1.261 -0.499 -0.472
N -0.162 -1.107 1.604
H 3.117 2.239 2.700
N 2.259 0.714 -0.246
C 0.986 0.177 -0.057
C 2.896 0.817 1.087
H -4.262 -1.371 -1.608
SMILES: C[C@H]1Cc2ncc(N(C)C)cc2N1